Tautomers (computed, isolated molecules, 298.15 K, from a machine-learned potential, ±0.5 kcal/mol):

tautomer A	tautomer B	ΔH (A to B) (kcal/mol)	ΔG (A to B) (kcal/mol)
C#Cc1cnc(OC(=C)O)nc1	C#Cc1cnc(OC(C)=O)nc1	-22.4	-23.5